Vibrations, calculated (gas phase, harmonic):

CCO[C@H](C(N)=O)[C@@H](c1ccc2c(C)cnnc2n1)[C@@H](Cl)NC, C15H20ClN5O2

Harmonic vibrations (cm^-1): 20, 32, 36, 43, 54, 73, 86, 89, 102, 115, 149, 154, 166, 180, 184, 198, 220, 227, 240, 248, 257, 311, 336, 338, 343, 375, 397, 423, 450, 486, 497, 516, 537, 548, 568, 588, 604, 631, 646, 680, 715, 728, 738, 797, 806, 828, 837, 849, 888, 912, 917, 928, 952, 990, 999, 1011, 1058, 1063, 1071, 1090, 1098, 1106, 1110, 1147, 1155, 1158, 1170, 1185, 1188, 1189, 1192, 1207, 1259, 1284, 1310, 1311, 1313, 1343, 1352, 1371, 1388, 1391, 1405, 1410, 1419, 1433, 1446, 1450, 1464, 1493, 1493, 1497, 1500, 1508, 1520, 1532, 1548, 1555, 1575, 1594, 1623, 1661, 1760, 3006, 3019, 3041, 3048, 3062, 3064, 3078, 3086, 3107, 3128, 3132, 3134, 3137, 3143, 3190, 3194, 3212, 3500, 3599, 3743
Zero-point energy: 218.8 kcal/mol
Entropy at 298.15 K (vibrations below 60 cm^-1 counted as 60): 672.5 J/(mol K)
Rotational constants (GHz): 0.371, 0.156, 0.139

CC[C@H]1SC[C@](F)(NC(=O)c2nsc(O)n2)C[C@H](OC(F)(F)F)S1, C11H13F4N3O3S3

Harmonic vibrations (cm^-1): 17, 24, 25, 31, 49, 55, 66, 85, 106, 119, 140, 159, 162, 186, 210, 218, 240, 246, 251, 269, 294, 305, 325, 370, 382, 390, 393, 415, 434, 448, 453, 465, 483, 498, 523, 592, 608, 619, 630, 644, 655, 659, 687, 729, 733, 771, 785, 806, 818, 820, 841, 860, 873, 899, 928, 938, 1001, 1054, 1059, 1069, 1094, 1109, 1118, 1142, 1158, 1172, 1191, 1204, 1222, 1256, 1267, 1274, 1287, 1294, 1310, 1334, 1341, 1355, 1372, 1375, 1412, 1415, 1417, 1449, 1474, 1488, 1491, 1504, 1514, 1549, 1568, 1757, 3031, 3042, 3054, 3059, 3077, 3082, 3099, 3118, 3123, 3131, 3151, 3602, 3775
Zero-point energy: 161.8 kcal/mol
Entropy at 298.15 K (vibrations below 60 cm^-1 counted as 60): 684.0 J/(mol K)
Rotational constants (GHz): 0.369, 0.084, 0.077

CC[C@H]1SC[C@](F)(NC(=O)c2nsc(O)n2)C[C@@H](OC(F)(F)F)S1, C11H13F4N3O3S3

Harmonic vibrations (cm^-1): 13, 19, 23, 30, 48, 55, 66, 77, 104, 125, 152, 160, 171, 177, 210, 224, 238, 248, 257, 265, 286, 295, 310, 370, 383, 386, 395, 433, 446, 456, 460, 473, 506, 538, 556, 593, 612, 629, 632, 645, 670, 674, 687, 723, 738, 757, 791, 809, 825, 829, 854, 855, 876, 911, 930, 961, 998, 1025, 1056, 1083, 1097, 1113, 1117, 1140, 1154, 1170, 1200, 1215, 1226, 1253, 1262, 1272, 1274, 1309, 1321, 1330, 1344, 1360, 1372, 1374, 1414, 1419, 1419, 1459, 1482, 1490, 1492, 1504, 1514, 1558, 1568, 1779, 3034, 3042, 3048, 3072, 3073, 3079, 3082, 3118, 3131, 3134, 3145, 3533, 3776
Zero-point energy: 162.1 kcal/mol
Entropy at 298.15 K (vibrations below 60 cm^-1 counted as 60): 680.7 J/(mol K)
Rotational constants (GHz): 0.226, 0.132, 0.116

CC[C@H]1SC[C@@](F)(NC(=O)c2nsc(O)n2)C[C@H](OC(F)(F)F)S1, C11H13F4N3O3S3

Harmonic vibrations (cm^-1): 17, 21, 24, 34, 46, 50, 71, 80, 106, 109, 136, 167, 173, 175, 190, 215, 231, 246, 266, 286, 295, 307, 350, 357, 377, 395, 404, 435, 444, 446, 462, 494, 514, 557, 572, 604, 612, 620, 632, 651, 659, 664, 674, 723, 730, 750, 769, 808, 814, 825, 839, 860, 885, 894, 928, 952, 1003, 1014, 1046, 1060, 1090, 1105, 1115, 1140, 1165, 1190, 1194, 1218, 1227, 1245, 1267, 1270, 1280, 1307, 1319, 1335, 1348, 1356, 1373, 1374, 1404, 1416, 1420, 1443, 1489, 1492, 1495, 1504, 1513, 1564, 1570, 1789, 3038, 3043, 3057, 3060, 3082, 3092, 3107, 3119, 3131, 3131, 3164, 3568, 3776
Zero-point energy: 162.2 kcal/mol
Entropy at 298.15 K (vibrations below 60 cm^-1 counted as 60): 682.0 J/(mol K)
Rotational constants (GHz): 0.268, 0.107, 0.085

CC[C@H]1SC[C@@](F)(NC(=O)c2nsc(O)n2)C[C@@H](OC(F)(F)F)S1, C11H13F4N3O3S3

Harmonic vibrations (cm^-1): 17, 24, 28, 38, 46, 50, 69, 82, 106, 130, 137, 153, 169, 178, 196, 211, 228, 244, 267, 294, 306, 311, 332, 370, 379, 395, 404, 407, 445, 448, 473, 493, 511, 537, 563, 585, 609, 613, 627, 642, 657, 666, 672, 719, 730, 763, 782, 806, 812, 819, 845, 859, 880, 901, 922, 941, 985, 1029, 1050, 1057, 1096, 1103, 1118, 1134, 1163, 1191, 1199, 1214, 1233, 1258, 1270, 1275, 1287, 1301, 1309, 1335, 1356, 1366, 1371, 1374, 1412, 1418, 1421, 1467, 1480, 1488, 1492, 1503, 1512, 1567, 1572, 1783, 3038, 3042, 3045, 3054, 3095, 3096, 3107, 3119, 3132, 3133, 3166, 3591, 3775
Zero-point energy: 162.2 kcal/mol
Entropy at 298.15 K (vibrations below 60 cm^-1 counted as 60): 681.8 J/(mol K)
Rotational constants (GHz): 0.338, 0.087, 0.079

O=CN(CS)CC1CC1, C6H11NOS

Harmonic vibrations (cm^-1): 33, 56, 89, 132, 202, 279, 290, 302, 342, 361, 444, 470, 680, 711, 783, 802, 823, 849, 893, 909, 967, 1022, 1032, 1043, 1058, 1086, 1138, 1178, 1196, 1208, 1224, 1273, 1318, 1335, 1357, 1422, 1438, 1461, 1462, 1474, 1495, 1520, 1742, 2702, 2996, 3010, 3082, 3110, 3139, 3148, 3170, 3177, 3230, 3243
Zero-point energy: 104.2 kcal/mol
Entropy at 298.15 K (vibrations below 60 cm^-1 counted as 60): 415.8 J/(mol K)
Rotational constants (GHz): 1.980, 0.887, 0.671